# Calculated isomers (gas phase, 298.15 K)

## C10H22N4O (±0.03 eV)

isomer: enthalpy above the lowest of these (eV)
- CC[C@@H]1C[C@@H](N)[C@@](C)(NN)[C@H](C(N)=O)C1: 0.000
- CC(=O)[C@@]1(NN)[C@@H](C(C)(C)C)CN[C@@H]1N: 1.201
- CN(C)[C@@H]1CO[C@@H]2CCNC[C@@]2(NN)C1: 1.881

## C10H10F2O (±0.02 eV)

- CC(=O)Cc1ccc(C(F)F)cc1: 0.000
- FC(F)[C@@H]1CCC=C1c1ccco1: 0.871
- FC(F)[C@@H]1O[C@H]1Cc1ccccc1: 1.170
- FC(F)[C@@H]1C[C@H]1/C=C/c1ccco1: 1.911

## C12H13NO4 (±0.03 eV)

- CC(=O)OCC(=O)Nc1cccc(C(C)=O)c1: 0.000
- COC(=O)c1cccc(C(=O)CNC(C)=O)c1: 0.035
- C=C(C)CC(=O)[C@@H](O)c1ccc([N+](=O)[O-])cc1: 4.011

## C9H16S2 (±0.02 eV)

- C1CC[C@@H]2CSCC[C@H]2SC1: 0.000
- C1CS[C@@H]2CCSCC[C@H]2C1: 0.071

## C12H11F3S (±0.011 eV)

- C=C(/C=C/SC)c1ccc(C(F)(F)F)cc1: 0.000
- C=C(/C=C\SC)c1ccc(C(F)(F)F)cc1: 0.047

## C13H20N4O5 (±0.04 eV)

- CN(C)c1ccc(O)nc1[C@@H](O)OC(=O)N[C@H]1CCNCO1: 0.000
- C[C@@](O)(c1nnc[nH]1)[C@](O)(OC/C=C/[N+](=O)[O-])C1CCCC1: 3.822

## C13H8N6S (±0.04 eV)

- C(#C[C@@H](c1cncnn1)c1ncsn1)c1ccccn1: 0.000
- C#Cc1nnnc2cc(Cc3nnns3)cc(C=C)c12: 2.143

## C15H25N3OS2 (±0.013 eV)

- CNc1c(S)[nH]c2c1C[C@@H](N(C)C)C[C@@H](O[C@H]1CS1)CC2: 0.000
- CNc1c(S)[nH]c2c1C[C@@H](N(C)C)C[C@H](O[C@H]1CS1)CC2: 0.077
- CNc1c(S)[nH]c2c1C[C@@H](N(C)C)C[C@H](O[C@@H]1CS1)CC2: 0.114
- CNc1c(S)[nH]c2c1C[C@@H](N(C)C)C[C@@H](O[C@@H]1CS1)CC2: 0.204